Conformers, computed (gas phase, atoms numbered as in the SMILES, hydrogens last, machine-learned potential, ±0.1 kcal/mol)

**CSCC(=O)/C=C\CS(C)(=O)=O**

conformer,shape,energy above the lowest (kcal/mol)
1,C1-S2-C3-C4 -68°; S2-C3-C4-O5 100°; C3-C4-C6-C7 -166°; C6-C7-C8-S9 -106°; C7-C8-S9-C10 68°,0.00
2,C1-S2-C3-C4 67°; S2-C3-C4-O5 -105°; C3-C4-C6-C7 -165°; C6-C7-C8-S9 -108°; C7-C8-S9-C10 69°,0.41
3,C1-S2-C3-C4 -63°; S2-C3-C4-O5 112°; C3-C4-C6-C7 168°; C6-C7-C8-S9 -93°; C7-C8-S9-C10 -60°,1.90
4,C1-S2-C3-C4 65°; S2-C3-C4-O5 -103°; C3-C4-C6-C7 -178°; C6-C7-C8-S9 177°; C7-C8-S9-C10 -180°,2.75

**CSCC(=O)/C=C\Cc1ccccc1**

conformer,shape,energy above the lowest (kcal/mol)
1,C1-S2-C3-C4 -65°; S2-C3-C4-O5 102°; C3-C4-C6-C7 -169°; C6-C7-C8-C9 -104°; C7-C8-C9-C10 -91°,0.00
2,C1-S2-C3-C4 57°; S2-C3-C4-O5 -114°; C3-C4-C6-C7 -161°; C6-C7-C8-C9 72°; C7-C8-C9-C10 -123°,0.17
3,C1-S2-C3-C4 -58°; S2-C3-C4-O5 111°; C3-C4-C6-C7 172°; C6-C7-C8-C9 -89°; C7-C8-C9-C10 -73°,0.24
4,C1-S2-C3-C4 63°; S2-C3-C4-O5 -108°; C3-C4-C6-C7 -167°; C6-C7-C8-C9 -106°; C7-C8-C9-C10 -91°,0.30

**CSC/C=C/C(=O)CC#N**

conformer,shape,energy above the lowest (kcal/mol)
1,C1-S2-C3-C4 60°; S2-C3-C4-C5 -121°; C4-C5-C6-O7 169°; C5-C6-C8-C9 -60°,0.00
2,C1-S2-C3-C4 -68°; S2-C3-C4-C5 107°; C4-C5-C6-O7 -6°; C5-C6-C8-C9 -43°,0.23
3,C1-S2-C3-C4 70°; S2-C3-C4-C5 -109°; C4-C5-C6-O7 -176°; C5-C6-C8-C9 63°,0.27
4,C1-S2-C3-C4 68°; S2-C3-C4-C5 -111°; C4-C5-C6-O7 -1°; C5-C6-C8-C9 -33°,0.59

**CSC/C=C\C(=O)CC#N**

conformer,shape,energy above the lowest (kcal/mol)
1,C1-S2-C3-C4 69°; S2-C3-C4-C5 -105°; C4-C5-C6-O7 3°; C5-C6-C8-C9 -49°,0.00
2,C1-S2-C3-C4 70°; S2-C3-C4-C5 -104°; C4-C5-C6-O7 -2°; C5-C6-C8-C9 -50°,0.00
3,C1-S2-C3-C4 69°; S2-C3-C4-C5 -107°; C4-C5-C6-O7 10°; C5-C6-C8-C9 41°,0.13

**CSC/C=C/C(=O)CC(C)=O**

conformer,shape,energy above the lowest (kcal/mol)
1,C1-S2-C3-C4 62°; S2-C3-C4-C5 -115°; C4-C5-C6-O7 -173°; C5-C6-C8-C9 -85°; C6-C8-C9-C10 -81°,0.00
2,C1-S2-C3-C4 68°; S2-C3-C4-C5 -111°; C4-C5-C6-O7 5°; C5-C6-C8-C9 -76°; C6-C8-C9-C10 -83°,0.88
3,C1-S2-C3-C4 -75°; S2-C3-C4-C5 -122°; C4-C5-C6-O7 169°; C5-C6-C8-C9 82°; C6-C8-C9-C10 76°,0.99
4,C1-S2-C3-C4 69°; S2-C3-C4-C5 -109°; C4-C5-C6-O7 -180°; C5-C6-C8-C9 178°; C6-C8-C9-C10 73°,1.11
5,C1-S2-C3-C4 70°; S2-C3-C4-C5 6°; C4-C5-C6-O7 -4°; C5-C6-C8-C9 -74°; C6-C8-C9-C10 -89°,1.53

**CSC/C=C\C(=O)CC(C)=O**

conformer,shape,energy above the lowest (kcal/mol)
1,C1-S2-C3-C4 -70°; S2-C3-C4-C5 105°; C4-C5-C6-O7 3°; C5-C6-C8-C9 -73°; C6-C8-C9-C10 -83°,0.00
2,C1-S2-C3-C4 70°; S2-C3-C4-C5 -107°; C4-C5-C6-O7 4°; C5-C6-C8-C9 73°; C6-C8-C9-C10 82°,0.02